## Isomers of C11H16BN3O3, calculated (isolated molecules, 298.15 K, from a machine-learned potential, ±0.012 eV)

isomer,ΔH relative to the lowest isomer listed (eV)
N#C[C@H]1COCC[C@H]([C@@H](B(O)O)n2ccnc2)C1,0.000
N#C[C@H]1COCC[C@H]([C@H](B(O)O)n2ccnc2)C1,0.047
N#C[C@H]1COCC[C@@H]([C@@H](B(O)O)n2ccnc2)C1,0.133
N#C[C@H]1COCC[C@@H]([C@H](B(O)O)n2ccnc2)C1,0.184